## Calculated enthalpies of isomers (gas phase, 298.15 K, ±0.008 eV)

### C5H6BrNO

isomer           ΔH relative to the lowest isomer listed (eV)
N#CC/C=C(\O)CBr  0.000
N#CC/C=C(/O)CBr  0.132

### C10H17N

isomer                        ΔH relative to the lowest isomer listed (eV)
CC(C)[C@@H]1CCC[C@@H](C#N)C1  0.000
CC(C)[C@@H]1CCC[C@H](C#N)C1   0.002

### C12H13NO2

isomer                      ΔH relative to the lowest isomer listed (eV)
C=C(CO/C=C\c1ccccc1)C(N)=O  0.000
C=C(CO/C=C/c1ccccc1)C(N)=O  0.043

### C7H13Br

isomer                     ΔH relative to the lowest isomer listed (eV)
CC(C)(C)[C@@H]1C[C@H]1Br   0.000
CC(C)(C)[C@@H]1C[C@@H]1Br  0.128